Conformers, calculated (gas phase, atoms numbered as in the SMILES, hydrogens last, ±0.1 kcal/mol):

O=C(c1cccc(Cl)c1)N1CO[C@@H]2NCC[C@@H]21

conformer: shape | energy above the lowest (kcal/mol)
1: O1-C2-C3-C4 -40°; O1-C2-N10-C11 173° | 0.00
2: O1-C2-C3-C4 -132°; O1-C2-N10-C11 -153° | 0.13
3: O1-C2-C3-C4 43°; O1-C2-N10-C11 -3° | 0.26
4: O1-C2-C3-C4 -133°; O1-C2-N10-C11 -3° | 0.46
5: O1-C2-C3-C4 41°; O1-C2-N10-C11 -5° | 1.45

O=C(c1cccc(F)c1)N1CCCC[C@@H]2OCSC[C@@H]2C1

1: O1-C2-C3-C4 128°; O1-C2-N10-C11 1°; C14 on C15 equatorial; C21 on C20 axial | 0.00
2: O1-C2-C3-C4 42°; O1-C2-N10-C11 -145°; C14 on C15 equatorial; C21 on C20 axial | 0.14
3: O1-C2-C3-C4 53°; O1-C2-N10-C11 3°; C14 on C15 equatorial; C21 on C20 axial | 0.33
4: O1-C2-C3-C4 116°; O1-C2-N10-C11 -2°; C14 on C15 axial; C21 on C20 equatorial | 0.89
5: O1-C2-C3-C4 67°; O1-C2-N10-C11 -172°; C14 on C15 axial; C21 on C20 equatorial | 1.45

O=C(c1cccc(F)c1)N1CCCC[C@@H]2OCSC[C@H]2C1

1: O1-C2-C3-C4 132°; O1-C2-N10-C11 154°; C14 on C15 equatorial; C21 on C20 equatorial | 0.00
2: O1-C2-C3-C4 -43°; O1-C2-N10-C11 153°; C14 on C15 equatorial; C21 on C20 equatorial | 0.00
3: O1-C2-C3-C4 120°; O1-C2-N10-C11 -3° | 2.03
4: O1-C2-C3-C4 -127°; O1-C2-N10-C11 -3° | 2.64

O=C(c1cccc(OC(F)(F)F)n1)[C@@H]1CCCO1

1: O1-C2-C3-C4 2°; C6-C7-O8-C9 -178°; C7-O8-C9-F10 179°; O1-C2-C14-C15 102° | 0.00
2: O1-C2-C3-C4 3°; C6-C7-O8-C9 -176°; C7-O8-C9-F10 60°; O1-C2-C14-C15 95° | 0.14
3: O1-C2-C3-C4 14°; C6-C7-O8-C9 176°; C7-O8-C9-F10 64°; O1-C2-C14-C15 4° | 1.39
4: O1-C2-C3-C4 -19°; C6-C7-O8-C9 -161°; C7-O8-C9-F10 174°; O1-C2-C14-C15 -106° | 1.48